## Bonds broken and formed, computed (gas phase, 298.15 K, bond dissociation enthalpies in kJ/mol, machine-learned potential, ±2 kJ/mol)

N#CC(N)CCCl + chlorine, ClCl → N#CC(N)(Cl)CCCl + hydrogen chloride, Cl; broken C-H in N#CC(N)CCCl 347.2, Cl-Cl in chlorine, ClCl 242.0; formed C-Cl in N#CC(N)(Cl)CCCl 274.6, H-Cl in hydrogen chloride, Cl 431.1; ΔH 589.2 - 705.7 = -116.5 kJ/mol